Calculated tautomers (gas phase, 298.15 K, from a machine-learned potential, ±2 kJ/mol):

tautomer A	tautomer B	ΔH (A to B) (kJ/mol)	ΔG (A to B) (kJ/mol)
C=C(O)Oc1cccc(F)c1	CC(=O)Oc1cccc(F)c1	-102	-104
C=C(O)Oc1cccc(N)c1	CC(=O)Oc1cccc(N)c1	-101	-104